Conformers, calculated (gas phase, atoms numbered as in the SMILES, hydrogens last, from a machine-learned potential, ±0.4 kJ/mol)

CSN1CC[C@H](S)C1:

| conformer | shape | energy above the lowest (kJ/mol) |
| --- | --- | --- |
| 1 | C1-S2-N3-C4 119°; C5-C6-S7-H17 -65° | 0.0 |
| 2 | C1-S2-N3-C4 -118°; C5-C6-S7-H17 -59° | 0.8 |
| 3 | C1-S2-N3-C4 -125°; C5-C6-S7-H17 70° | 2.9 |
| 4 | C1-S2-N3-C4 116°; C5-C6-S7-H17 -59° | 2.9 |
| 5 | C1-S2-N3-C4 116°; C5-C6-S7-H17 176° | 3.6 |

CCc1c(O)cc(NC(C)=O)cc1C(=O)NC1CCCC1:

| conformer | shape | energy above the lowest (kJ/mol) |
| --- | --- | --- |
| 1 | C1-C2-C3-C4 -82°; C3-C4-O5-H27 2°; C6-C7-N8-C9 -162°; C7-N8-C9-C10 175°; C12-C13-C14-O15 138° | 0.0 |
| 2 | C1-C2-C3-C4 -82°; C3-C4-O5-H27 3°; C6-C7-N8-C9 -162°; C7-N8-C9-C10 174°; C12-C13-C14-O15 138° | 0.1 |
| 3 | C1-C2-C3-C4 -82°; C3-C4-O5-H27 -179°; C6-C7-N8-C9 -4°; C7-N8-C9-C10 -178°; C12-C13-C14-O15 130° | 3.1 |
| 4 | C1-C2-C3-C4 77°; C3-C4-O5-H27 176°; C6-C7-N8-C9 -3°; C7-N8-C9-C10 -177°; C12-C13-C14-O15 41° | 3.9 |
| 5 | C1-C2-C3-C4 83°; C3-C4-O5-H27 179°; C6-C7-N8-C9 165°; C7-N8-C9-C10 -177°; C12-C13-C14-O15 -138° | 6.5 |

CC(=O)Nc1cccc(C(=O)NCN(C)C)c1:

| conformer | shape | energy above the lowest (kJ/mol) |
| --- | --- | --- |
| 1 | C1-C2-N4-C5 180°; C2-N4-C5-C6 -168°; C8-C9-C10-O11 -20°; C9-C10-N12-C13 -179°; C10-N12-C13-N14 97° | 0.0 |
| 2 | C1-C2-N4-C5 -177°; C2-N4-C5-C6 -4°; C8-C9-C10-O11 -164°; C9-C10-N12-C13 177°; C10-N12-C13-N14 -96° | 1.4 |
| 3 | C1-C2-N4-C5 -179°; C2-N4-C5-C6 -1°; C8-C9-C10-O11 -159°; C9-C10-N12-C13 -173°; C10-N12-C13-N14 108° | 3.5 |
| 4 | C1-C2-N4-C5 179°; C2-N4-C5-C6 1°; C8-C9-C10-O11 -156°; C9-C10-N12-C13 -173°; C10-N12-C13-N14 110° | 3.5 |
| 5 | C1-C2-N4-C5 177°; C2-N4-C5-C6 4°; C8-C9-C10-O11 29°; C9-C10-N12-C13 -180°; C10-N12-C13-N14 100° | 6.7 |

O[C@H](OC(F)(F)F)N1CCCC[C@@H](F)c2nn[nH]c21:

| conformer | shape | energy above the lowest (kJ/mol) |
| --- | --- | --- |
| 1 | H20-O1-C2-O3 -61°; O1-C2-O3-C4 89°; C2-O3-C4-F5 -49°; O1-C2-N8-C9 54° | 0.0 |
| 2 | H20-O1-C2-O3 -67°; O1-C2-O3-C4 91°; C2-O3-C4-F5 65°; O1-C2-N8-C9 -76°; hydrogen bond N18-H···O1 2.23 Å | 0.2 |
| 3 | H20-O1-C2-O3 -60°; O1-C2-O3-C4 93°; C2-O3-C4-F5 65°; O1-C2-N8-C9 -158°; hydrogen bond N18-H···O1 2.10 Å | 1.2 |
| 4 | H20-O1-C2-O3 177°; O1-C2-O3-C4 98°; C2-O3-C4-F5 64°; O1-C2-N8-C9 -157°; hydrogen bond N18-H···O1 2.16 Å | 4.7 |
| 5 | H20-O1-C2-O3 -170°; O1-C2-O3-C4 62°; C2-O3-C4-F5 158°; O1-C2-N8-C9 53° | 6.4 |

O=C(NCBr)NC[N+](=O)[O-]:

| conformer | shape | energy above the lowest (kJ/mol) |
| --- | --- | --- |
| 1 | O1-C2-N3-C4 -11°; C2-N3-C4-Br5 -84°; O1-C2-N6-C7 -13°; C2-N6-C7-N8 -76°; N6-C7-N8-O9 173° | 0.0 |
| 2 | O1-C2-N3-C4 -176°; C2-N3-C4-Br5 -74°; O1-C2-N6-C7 -7°; C2-N6-C7-N8 -73°; N6-C7-N8-O9 169° | 1.7 |
| 3 | O1-C2-N3-C4 165°; C2-N3-C4-Br5 80°; O1-C2-N6-C7 -20°; C2-N6-C7-N8 -87°; N6-C7-N8-O9 1° | 5.1 |
| 4 | O1-C2-N3-C4 -169°; C2-N3-C4-Br5 -78°; O1-C2-N6-C7 16°; C2-N6-C7-N8 88°; N6-C7-N8-O9 -179° | 5.2 |
| 5 | O1-C2-N3-C4 -6°; C2-N3-C4-Br5 -81°; O1-C2-N6-C7 -155°; C2-N6-C7-N8 -96°; N6-C7-N8-O9 -124°; hydrogen bond N3-H···O10 2.07 Å | 10.4 |

NC(=O)CC(=O)/C=C/CF:

| conformer | shape | energy above the lowest (kJ/mol) |
| --- | --- | --- |
| 1 | H11-N1-C2-O3 8°; N1-C2-C4-C5 67°; C2-C4-C5-O6 -93°; C4-C5-C7-C8 -10°; C7-C8-C9-F10 -2° | 0.0 |
| 2 | H11-N1-C2-O3 -169°; N1-C2-C4-C5 -21°; C2-C4-C5-O6 15°; C4-C5-C7-C8 -179°; C7-C8-C9-F10 0°; hydrogen bond N1-H···O6 1.94 Å | 1.2 |
| 3 | H11-N1-C2-O3 -169°; N1-C2-C4-C5 -23°; C2-C4-C5-O6 16°; C4-C5-C7-C8 -2°; C7-C8-C9-F10 0°; hydrogen bond N1-H···O6 1.94 Å | 3.7 |